Enthalpies of homolysis, computed (gas phase, 298.15 K, ±0.02 eV)

CC(=O)CC(=N)N:

bond,radicals formed,enthalpy of homolysis (eV)
N-H,CC(=O)CC([NH])=N + [H],4.406
C-N,CC(=O)C[C]=N + [NH2],4.249
C-H,[CH2]C(=O)CC(=N)N + [H],4.164
N-H,CC(=O)CC(=[N])N + [H],4.160
C-H,CC(=O)[CH]C(=N)N + [H],3.800
C-C,[CH3] + N=C(N)C[C]=O,3.714
C-C,[CH2]C(C)=O + N=[C]N,3.672
C-C,C[C]=O + [CH2]C(=N)N,3.355

CC(=O)NCC(=N)N:

bond,radicals formed,enthalpy of homolysis (eV)
N-H,CC(=O)[N]CC(=N)N + [H],4.744
N-H,CC(=O)NCC([NH])=N + [H],4.432
C-N,CC(=O)NC[C]=N + [NH2],4.294
C-H,[CH2]C(=O)NCC(=N)N + [H],4.273
C-N,C[C]=O + [NH]CC(=N)N,4.211
N-H,CC(=O)NCC(=[N])N + [H],4.170
C-N,CC([NH])=O + [CH2]C(=N)N,3.942
C-C,[CH3] + N=C(N)CN[C]=O,3.908
C-H,CC(=O)N[CH]C(=N)N + [H],3.812
C-C,[CH2]NC(C)=O + N=[C]N,3.705

CC(C)(C)CC(=N)N:

bond,radicals formed,enthalpy of homolysis (eV)
C-H,[CH2]C(C)(C)CC(=N)N + [H],4.430
N-H,CC(C)(C)CC([NH])=N + [H],4.347
N-H,CC(C)(C)CC(=[N])N + [H],4.163
C-N,CC(C)(C)C[C]=N + [NH2],4.154
C-H,CC(C)(C)[CH]C(=N)N + [H],4.119
C-C,[CH2]C(C)(C)C + N=[C]N,3.891
C-C,[CH3] + C[C](C)CC(=N)N,3.761
C-C,C[C](C)C + [CH2]C(=N)N,3.454

CN(C)CC(=N)N:

bond,radicals formed,enthalpy of homolysis (eV)
N-H,CN(C)CC([NH])=N + [H],4.387
C-N,CN(C)C[C]=N + [NH2],4.281
N-H,CN(C)CC(=[N])N + [H],4.175
C-H,[CH2]N(C)CC(=N)N + [H],4.073
C-H,CN(C)[CH]C(=N)N + [H],3.799
C-C,[CH2]N(C)C + N=[C]N,3.628
C-N,[CH3] + C[N]CC(=N)N,3.435
C-N,C[N]C + [CH2]C(=N)N,3.249

COC(=O)CC(=N)N:

bond,radicals formed,enthalpy of homolysis (eV)
N-H,COC(=O)CC([NH])=N + [H],4.405
C-O,C[O] + N=C(N)C[C]=O,4.388
C-H,[CH2]OC(=O)CC(=N)N + [H],4.334
C-N,COC(=O)C[C]=N + [NH2],4.322
N-H,COC(=O)CC(=[N])N + [H],4.170
C-O,[CH3] + N=C(N)CC([O])=O,3.886
C-H,COC(=O)[CH]C(=N)N + [H],3.864
C-C,CO[C]=O + [CH2]C(=N)N,3.784
C-C,[CH2]C(=O)OC + N=[C]N,3.747

COCC(=N)N:

bond,radicals formed,enthalpy of homolysis (eV)
N-H,COCC([NH])=N + [H],4.334
C-N,COC[C]=N + [NH2],4.274
C-H,[CH2]OCC(=N)N + [H],4.207
N-H,COCC(=[N])N + [H],4.164
C-H,CO[CH]C(=N)N + [H],3.782
C-C,[CH2]OC + N=[C]N,3.759
C-O,[CH3] + N=C(N)C[O],3.603
C-O,C[O] + [CH2]C(=N)N,3.426

CS(=O)(=O)CC(=N)N:

bond,radicals formed,enthalpy of homolysis (eV)
C-H,[CH2]S(=O)(=O)CC(=N)N + [H],4.563
N-H,CS(=O)(=O)CC([NH])=N + [H],4.442
C-N,CS(=O)(=O)C[C]=N + [NH2],4.343
N-H,CS(=O)(=O)CC(=[N])N + [H],4.187
C-H,CS(=O)(=O)[CH]C(=N)N + [H],4.177
C-C,[CH2]S(C)(=O)=O + N=[C]N,4.078
C-S,[CH3] + N=C(N)C[S](=O)=O,3.214
C-S,C[S](=O)=O + [CH2]C(=N)N,2.886

CSCC(=N)N:

bond,radicals formed,enthalpy of homolysis (eV)
N-H,CSCC([NH])=N + [H],4.404
C-N,CSC[C]=N + [NH2],4.288
N-H,CSCC(=[N])N + [H],4.162
C-H,[CH2]SCC(=N)N + [H],4.123
C-H,CS[CH]C(=N)N + [H],3.805
C-C,[CH2]SC + N=[C]N,3.634
C-S,[CH3] + N=C(N)C[S],3.259
C-S,C[S] + [CH2]C(=N)N,2.948